# Isomers, computed (isolated molecules, 298.15 K)

## C10H7F3N4O3 (±0.04 eV)

isomer,enthalpy above the lowest of these (eV)
Nc1ccc(OC(F)(F)F)c(OC(=O)c2nc[nH]n2)c1,0.000
Oc1cccc(C/C(=N\c2nnon2)OC(F)(F)F)c1,2.531

## C8H14O (±0.008 eV)

isomer,enthalpy above the lowest of these (eV)
C=C/C=C(/O)CC(C)C,0.016
C=C/C=C(\O)CC(C)C,0.000

## C8H16N2O2 (±0.02 eV)

isomer,enthalpy above the lowest of these (eV)
C[C@@H]1C[C@H](CC(=O)O)NC[C@H]1N,0.000
CC(C)(C)[C@@H]1CC[C@@H]([N+](=O)[O-])N1,2.998
NC[C@@H]1[C@@H](C/C=N/O)[C@@H]1CCO,3.324
C[C@@H]1NCCCCC[C@H]1[N+](=O)[O-],3.502
COC(=O)[C@@H]1CNCC[C@H]1CN,0.711